## Computed proton affinities of C=CC(F)SC#N (isolated molecules, 298.15 K, ±0.4 kcal/mol)

| ion formed | atom | proton affinity (kcal/mol) |
| --- | --- | --- |
| C=CC(F)SC#[NH+] | N | 189.6 |
| C=CC(F)[SH+]C#N | S | 162.6 |